# Computed conformers (gas phase, atoms numbered as in the SMILES, hydrogens last, ±0.004 eV)

## c1ccc(CS[C@@H]2CCC[C@@H]3CS[C@@H]4N[C@@H]4[C@@H]32)cc1

| conformer | shape | relative energy (eV) |
| --- | --- | --- |
| 1 | C3-C4-C5-S6 114°; C4-C5-S6-C7 -61°; C5-S6-C7-C8 -149° | 0.000 |
| 2 | C3-C4-C5-S6 123°; C4-C5-S6-C7 -86°; C5-S6-C7-C8 -178° | 0.091 |
| 3 | C3-C4-C5-S6 86°; C4-C5-S6-C7 175°; C5-S6-C7-C8 42° | 0.145 |
| 4 | C3-C4-C5-S6 70°; C4-C5-S6-C7 59°; C5-S6-C7-C8 -93° | 0.152 |
| 5 | C3-C4-C5-S6 104°; C4-C5-S6-C7 175°; C5-S6-C7-C8 -173° | 0.176 |

## c1ccc(CS[C@@H]2CCC[C@@H]3CS[C@@H]4N[C@@H]4[C@H]32)cc1

| conformer | shape | relative energy (eV) |
| --- | --- | --- |
| 1 | C3-C4-C5-S6 124°; C4-C5-S6-C7 -64°; C5-S6-C7-C8 85° | 0.000 |
| 2 | C3-C4-C5-S6 56°; C4-C5-S6-C7 61°; C5-S6-C7-C8 48° | 0.034 |
| 3 | C3-C4-C5-S6 68°; C4-C5-S6-C7 60°; C5-S6-C7-C8 -96° | 0.046 |
| 4 | C3-C4-C5-S6 85°; C4-C5-S6-C7 -179°; C5-S6-C7-C8 74° | 0.065 |
| 5 | C3-C4-C5-S6 -65°; C4-C5-S6-C7 -59°; C5-S6-C7-C8 -77° | 0.161 |